Computed conformers (isolated molecules, atoms numbered as in the SMILES, hydrogens last, ±0.004 eV)

CC(=O)CO/C=C/CC#N

| conformer | shape | relative energy (eV) |
| --- | --- | --- |
| 1 | C1-C2-C4-O5 32°; C2-C4-O5-C6 72°; C4-O5-C6-C7 -1°; C6-C7-C8-C9 1° | 0.000 |
| 2 | C1-C2-C4-O5 26°; C2-C4-O5-C6 73°; C4-O5-C6-C7 -2°; C6-C7-C8-C9 114° | 0.023 |
| 3 | C1-C2-C4-O5 30°; C2-C4-O5-C6 74°; C4-O5-C6-C7 -3°; C6-C7-C8-C9 -117° | 0.031 |
| 4 | C1-C2-C4-O5 -4°; C2-C4-O5-C6 180°; C4-O5-C6-C7 0°; C6-C7-C8-C9 119° | 0.035 |
| 5 | C1-C2-C4-O5 11°; C2-C4-O5-C6 -178°; C4-O5-C6-C7 -1°; C6-C7-C8-C9 -119° | 0.035 |

CC#C[C@H]1C=C[C@@H](c2ccco2)C=C1

| conformer | shape | relative energy (eV) |
| --- | --- | --- |
| 1 | C6-C7-C8-C9 -117° | 0.000 |
| 2 | C6-C7-C8-C9 -117° | 0.000 |
| 3 | C6-C7-C8-C9 62° | 0.002 |
| 4 | C6-C7-C8-C9 62° | 0.003 |